## Computed electron affinities of radicals (isolated molecules, 298.15 K, from a machine-learned potential, ±2 kJ/mol)

radical,anion,electron affinity (kJ/mol)
N#C[CH]OC=CCCl,N#C[CH-]OC=CCCl,177
CS[CH]C(=O)CCc1ccccc1,CS[CH-]C(=O)CCc1ccccc1,195
CSCC(=O)[CH]Cc1ccccc1,CSCC(=O)[CH-]Cc1ccccc1,206